Relaxed molecules: calculated positions (Å); atoms in the order of the SMILES, hydrogens last

**CC(=O)O[C@@H](C[N+](=O)[O-])C1CC1**

23
CC(=O)O[C@@H](C[N+](=O)[O-])C1CC1
C 1.220 -2.817 -1.058
C 0.341 -1.605 -1.015
O -0.431 -1.265 -1.870
O 0.532 -0.925 0.140
C -0.282 0.246 0.338
C -0.565 0.284 1.822
N -1.287 -0.950 2.257
O -0.891 -1.503 3.269
O -2.233 -1.312 1.576
C 0.440 1.483 -0.095
C -0.382 2.680 -0.490
C 0.366 1.904 -1.534
H 2.263 -2.510 -1.022
H 1.027 -3.439 -0.186
H 1.024 -3.371 -1.968
H -1.207 0.125 -0.222
H -1.217 1.121 2.064
H 0.345 0.326 2.412
H 1.369 1.674 0.427
H -1.457 2.573 -0.466
H -0.015 3.655 -0.213
H 1.246 2.356 -1.964
H -0.204 1.270 -2.197

Double bonds: C2=O3, N7=O8

**COc1ccc(C(=O)CCC(=O)O)cc1**

27
COc1ccc(C(=O)CCC(=O)O)cc1
C -1.397 4.884 0.526
O -1.048 3.842 1.419
C -0.640 2.672 0.875
C -0.526 2.439 -0.495
C -0.099 1.194 -0.940
C 0.216 0.176 -0.045
C 0.663 -1.134 -0.585
O 0.772 -1.317 -1.782
C 0.996 -2.244 0.393
C 1.362 -3.524 -0.330
C 0.171 -4.113 -1.034
O -0.981 -3.869 -0.780
O 0.535 -5.003 -1.976
C 0.097 0.426 1.327
C -0.324 1.660 1.785
H -1.708 5.717 1.148
H -2.221 4.585 -0.123
H -0.543 5.183 -0.084
H -0.764 3.207 -1.213
H -0.008 0.995 -1.998
H 1.820 -1.914 1.029
H 0.135 -2.409 1.042
H 1.719 -4.274 0.376
H 2.149 -3.360 -1.062
H -0.285 -5.342 -2.357
H 0.331 -0.345 2.046
H -0.422 1.865 2.842

Double bonds: C7=O8, C11=O12
Aromatic bonds: C3:C4, C3:C15, C4:C5, C5:C6, C6:C14, C14:C15